Computed positions (Å), a relaxed molecule. Atoms in the order of the SMILES, hydrogens last

# O=C[C@@H](/C=C/Oc1ccccc1)C1CCC1

32
O=C[C@@H](/C=C/Oc1ccccc1)C1CCC1
O 2.831 -2.573 0.325
C 1.625 -2.553 0.308
C 0.781 -1.453 0.908
C -0.204 -0.952 -0.104
C -0.208 0.307 -0.531
O -1.187 0.768 -1.367
C -0.826 1.731 -2.277
C 0.472 1.871 -2.751
C 0.745 2.859 -3.695
C -0.265 3.684 -4.169
C -1.565 3.522 -3.693
C -1.849 2.549 -2.746
C 0.072 -2.007 2.141
C 0.921 -2.435 3.360
C -0.187 -1.855 4.266
C -0.672 -1.016 3.062
H 1.054 -3.385 -0.149
H 1.458 -0.652 1.213
H -0.952 -1.638 -0.483
H 0.513 1.048 -0.204
H 1.254 1.209 -2.409
H 1.754 2.969 -4.066
H -0.047 4.444 -4.905
H -2.358 4.158 -4.057
H -2.849 2.410 -2.359
H -0.600 -2.819 1.848
H 1.835 -1.842 3.417
H 1.176 -3.487 3.463
H 0.117 -1.325 5.164
H -0.916 -2.618 4.532
H -0.186 -0.039 3.040
H -1.741 -0.885 2.917